Computed enthalpies of isomers (gas phase, 298.15 K)

C15H16O2 (±0.3 kcal/mol):

isomer,ΔH relative to the lowest isomer listed (kcal/mol)
C#CC/C=C\CO[C@H](C=C)Oc1ccccc1,1.2
C#CC/C=C/CO[C@H](C=C)Oc1ccccc1,0.0

C12H18F3N3O2S3 (±0.3 kcal/mol):

isomer,ΔH relative to the lowest isomer listed (kcal/mol)
CC(C)(C)[C@]1(NS(=O)(=O)c2cnc(N)s2)SCC[C@@H]1C(F)(F)F,3.1
CC(C)(C)[C@]1(NS(=O)(=O)c2cnc(N)s2)SCC[C@H]1C(F)(F)F,0.0

C9H18N4OS (±0.2 kcal/mol):

isomer,ΔH relative to the lowest isomer listed (kcal/mol)
N#CNC[C@]1(CN)CCC[C@](S)(NO)C1,3.1
N#CNC[C@]1(CN)CCC[C@@](S)(NO)C1,0.0

C4H6FN (±0.3 kcal/mol):

isomer,ΔH relative to the lowest isomer listed (kcal/mol)
C#CCNCF,44.2
C[C@H](F)CC#N,0.0

C7H11F3N2O (±0.6 kcal/mol):

isomer,ΔH relative to the lowest isomer listed (kcal/mol)
FC(F)(F)[C@H]1CN[C@@H]2CNO[C@@H]2C1,4.3
O/N=C/[C@H]1CCNC[C@@H]1C(F)(F)F,0.0

C7H9N (±0.4 kcal/mol):

isomer,ΔH relative to the lowest isomer listed (kcal/mol)
C#C/C=C/C=N/CC,26.8
C=CC1C=CNC=C1,0.0